Computed positions (Å), relaxed molecules. Atoms in no particular order

| atom | x (Å) | y (Å) | z (Å) |
| --- | --- | --- | --- |
| O1 | -0.762 | -1.988 | -0.096 |
| C2 | 0.528 | -1.709 | 0.140 |
| H3 | -1.467 | 0.617 | 1.917 |
| H4 | -0.157 | -1.024 | -2.572 |
| C5 | -1.120 | -1.515 | -2.452 |
| H6 | 1.686 | -1.202 | 1.828 |
| H7 | -1.696 | 3.060 | 1.480 |
| C8 | -0.781 | 2.535 | 1.254 |
| F9 | 0.164 | 4.538 | 0.479 |
| H10 | -0.280 | -3.316 | -1.604 |
| H11 | 2.534 | 0.731 | 0.412 |
| H12 | -2.002 | -3.073 | -1.243 |
| C13 | -1.047 | -2.577 | -1.381 |
| H14 | -1.394 | -1.970 | -3.402 |
| C15 | 1.486 | 2.599 | 0.403 |
| H16 | 2.295 | 3.175 | -0.018 |
| C17 | -0.639 | 1.172 | 1.497 |
| C18 | 1.609 | 1.238 | 0.654 |
| O19 | 1.430 | -1.976 | -0.614 |
| H20 | -1.869 | -0.768 | -2.197 |
| C21 | 0.554 | 0.514 | 1.207 |
| C22 | 0.289 | 3.220 | 0.712 |
| H23 | -0.057 | -1.311 | 2.154 |
| C24 | 0.695 | -0.971 | 1.445 |

SMILES: CCOC(=O)Cc1ccc(F)cc1

---

| atom | x (Å) | y (Å) | z (Å) |
| --- | --- | --- | --- |
| C1 | 0.500 | -1.959 | -1.511 |
| O2 | 0.590 | 0.100 | -0.335 |
| H3 | 2.270 | 2.024 | 0.122 |
| B4 | 1.348 | 1.665 | 2.048 |
| H5 | -2.963 | -1.012 | -1.742 |
| H6 | -3.246 | -2.128 | -0.600 |
| H7 | 1.038 | -0.183 | 1.613 |
| H8 | 1.332 | -1.693 | -2.160 |
| O9 | 1.602 | 2.586 | 3.014 |
| H10 | -1.885 | -0.144 | 0.179 |
| H11 | 1.041 | 3.233 | 0.498 |
| C12 | 1.272 | 2.173 | 0.546 |
| H13 | -1.247 | -1.762 | 0.494 |
| H14 | -0.155 | -2.653 | -2.033 |
| C15 | 0.298 | 1.429 | -0.312 |
| N16 | -2.516 | -1.705 | -1.155 |
| C17 | -1.527 | -1.062 | -0.295 |
| H18 | 0.895 | -2.452 | -0.623 |
| C19 | -0.292 | -0.736 | -1.121 |
| O20 | -0.633 | 1.906 | -0.905 |
| O21 | 1.203 | 0.358 | 2.393 |
| H22 | -0.593 | -0.165 | -1.998 |
| H23 | 1.666 | 2.180 | 3.882 |

SMILES: C[C@@H](CN)OC(=O)CB(O)O

---

| atom | x (Å) | y (Å) | z (Å) |
| --- | --- | --- | --- |
| H1 | -3.506 | 0.675 | 0.188 |
| P2 | 1.602 | -1.040 | -1.129 |
| H3 | 3.151 | 0.345 | 0.183 |
| C4 | 2.532 | -2.411 | -0.332 |
| O5 | -0.157 | 1.396 | -0.590 |
| H6 | 1.909 | -3.304 | -0.289 |
| C7 | -2.869 | 1.257 | 0.856 |
| H8 | -0.973 | 1.061 | 1.848 |
| H9 | -0.854 | 2.066 | -0.584 |
| O10 | -2.514 | 2.499 | 0.240 |
| H11 | 3.409 | -2.644 | -0.935 |
| C12 | -1.585 | -0.428 | -1.117 |
| H13 | 0.954 | -0.307 | 1.129 |
| H14 | 2.347 | 1.264 | -1.107 |
| N15 | -2.320 | -0.908 | -1.870 |
| C16 | -0.725 | 0.209 | -0.082 |
| H17 | 0.010 | -1.696 | 0.567 |
| H18 | 2.858 | -2.154 | 0.678 |
| C19 | 2.809 | 0.313 | -0.852 |
| H20 | 3.668 | 0.154 | -1.504 |
| C21 | 0.425 | -0.730 | 0.270 |
| H22 | -3.302 | 2.897 | -0.131 |
| C23 | -1.595 | 0.495 | 1.153 |
| H24 | -3.411 | 1.441 | 1.786 |
| H25 | -1.864 | -0.450 | 1.628 |

SMILES: CP(C)C[C@@](O)(C#N)CCO

---

| atom | x (Å) | y (Å) | z (Å) |
| --- | --- | --- | --- |
| C1 | 0.346 | 0.008 | 0.536 |
| H2 | -1.734 | 0.593 | 0.477 |
| H3 | 0.332 | -0.669 | 1.397 |
| H4 | 2.008 | 0.803 | 2.385 |
| C5 | -1.515 | -1.526 | -1.661 |
| H6 | 2.686 | 1.134 | 0.776 |
| C7 | 1.916 | 1.431 | 1.494 |
| H8 | -2.529 | -1.355 | -2.028 |
| C9 | -1.021 | 0.005 | -0.100 |
| O10 | -1.458 | -1.332 | -0.266 |
| O11 | -1.035 | 0.570 | -1.400 |
| O12 | 0.629 | 1.325 | 0.930 |
| H13 | -1.137 | -2.512 | -1.920 |
| O14 | -0.629 | -0.579 | -2.198 |
| H15 | 1.076 | -0.363 | -0.192 |
| H16 | 2.065 | 2.470 | 1.771 |

SMILES: COC[C@@H]1OCOO1